# Conformers, computed (isolated molecules, atoms numbered as in the SMILES, hydrogens last, machine-learned potential, ±0.1 kcal/mol)

## O=C(CCF)/N=C/c1ccc([N+](=O)[O-])cc1

conformer	shape	relative energy (kcal/mol)
1	O1-C2-C3-C4 138°; C2-C3-C4-F5 -57°; O1-C2-N6-C7 -53°; N6-C7-C8-C9 178°; C10-C11-N12-O13 -1°	0.00
2	O1-C2-C3-C4 -28°; C2-C3-C4-F5 -69°; O1-C2-N6-C7 48°; N6-C7-C8-C9 -180°; C10-C11-N12-O13 0°	0.03
3	O1-C2-C3-C4 33°; C2-C3-C4-F5 68°; O1-C2-N6-C7 -51°; N6-C7-C8-C9 -2°; C10-C11-N12-O13 -3°	0.06
4	O1-C2-C3-C4 0°; C2-C3-C4-F5 180°; O1-C2-N6-C7 1°; N6-C7-C8-C9 179°; C10-C11-N12-O13 -1°	1.04

## O=C(CCF)/N=C\c1ccc([N+](=O)[O-])cc1

conformer	shape	relative energy (kcal/mol)
1	O1-C2-C3-C4 23°; C2-C3-C4-F5 69°; O1-C2-N6-C7 -94°; N6-C7-C8-C9 -167°; C10-C11-N12-O13 -180°	0.00
2	O1-C2-C3-C4 26°; C2-C3-C4-F5 71°; O1-C2-N6-C7 -81°; N6-C7-C8-C9 -8°; C10-C11-N12-O13 0°	0.00
3	O1-C2-C3-C4 -3°; C2-C3-C4-F5 -179°; O1-C2-N6-C7 96°; N6-C7-C8-C9 153°; C10-C11-N12-O13 179°	1.09
4	O1-C2-C3-C4 158°; C2-C3-C4-F5 -62°; O1-C2-N6-C7 -66°; N6-C7-C8-C9 -22°; C10-C11-N12-O13 -179°	1.29
5	O1-C2-C3-C4 74°; C2-C3-C4-F5 -178°; O1-C2-N6-C7 91°; N6-C7-C8-C9 155°; C10-C11-N12-O13 0°	2.30

## O=C(CCF)/N=C/c1ccncc1

conformer	shape	relative energy (kcal/mol)
1	O1-C2-C3-C4 139°; C2-C3-C4-F5 -57°; O1-C2-N6-C7 -55°; N6-C7-C8-C9 179°	0.00
2	O1-C2-C3-C4 27°; C2-C3-C4-F5 70°; O1-C2-N6-C7 -49°; N6-C7-C8-C9 -179°	0.02
3	O1-C2-C3-C4 0°; C2-C3-C4-F5 -180°; O1-C2-N6-C7 -1°; N6-C7-C8-C9 -179°	1.09
4	O1-C2-C3-C4 -99°; C2-C3-C4-F5 -177°; O1-C2-N6-C7 -45°; N6-C7-C8-C9 -178°	1.26